Binding of pairs of molecules, calculated (isolated molecules, best geometry found, against the relaxed molecules far apart, from a machine-learned potential, ±0.1 kcal/mol)

pair	interaction energy (kcal/mol)
N[C@@H](Br)CCS with dimethyl ether, COC	-5.5